Calculated conformers of O=C(OCCl)[C@H](O)C(F)(F)F (isolated molecules, atoms numbered as in the SMILES, hydrogens last, from a machine-learned potential, ±0.004 eV)

conformer	shape	energy above the lowest (eV)
1	O1-C2-O3-C4 -1°; C2-O3-C4-Cl5 -83°; O1-C2-C6-O7 13°; C2-C6-O7-H15 -18°; C2-C6-C8-F9 -65°; hydrogen bond O7-H···O1 2.09 Å	0.000
2	O1-C2-O3-C4 5°; C2-O3-C4-Cl5 82°; O1-C2-C6-O7 16°; C2-C6-O7-H15 -23°; C2-C6-C8-F9 57°; hydrogen bond O7-H···O1 2.12 Å	0.008
3	O1-C2-O3-C4 2°; C2-O3-C4-Cl5 -175°; O1-C2-C6-O7 16°; C2-C6-O7-H15 -23°; C2-C6-C8-F9 57°; hydrogen bond O7-H···O1 2.12 Å	0.073
4	O1-C2-O3-C4 -3°; C2-O3-C4-Cl5 -84°; O1-C2-C6-O7 -149°; C2-C6-O7-H15 -50°; C2-C6-C8-F9 67°	0.094
5	O1-C2-O3-C4 0°; C2-O3-C4-Cl5 179°; O1-C2-C6-O7 -149°; C2-C6-O7-H15 -47°; C2-C6-C8-F9 67°	0.148